# Geometry and vibrations, computed (isolated molecules, Å, at the energy minimum)

## c1cc2c([nH]1)C[C@H]1CCNC[C@@H]1C2, C11H16N2

Vibrational wavenumbers, cm⁻¹: 66, 113, 196, 233, 242, 270, 326, 343, 371, 375, 444, 456, 474, 519, 601, 634, 653, 715, 728, 746, 778, 812, 849, 899, 910, 922, 935, 961, 972, 1027, 1062, 1073, 1091, 1113, 1119, 1131, 1138, 1170, 1184, 1197, 1208, 1217, 1237, 1248, 1280, 1299, 1311, 1326, 1343, 1354, 1371, 1383, 1396, 1406, 1431, 1446, 1480, 1485, 1490, 1494, 1502, 1511, 1512, 1527, 1644, 2918, 2930, 2986, 3000, 3001, 3019, 3026, 3044, 3054, 3071, 3074, 3082, 3242, 3272, 3537, 3689
Zero-point energy: 680.0 kJ/mol
Entropy at 298.15 K (vibrations below 60 cm^-1 counted as 60): 415.5 J/(mol K)
Rotational constants (GHz): 2.137, 0.504, 0.420

29
c1cc2c([nH]1)C[C@H]1CCNC[C@@H]1C2 C11H16N2
H 0.880 -0.964 1.829
H -1.615 -0.183 0.273
H 1.158 1.024 0.108
H -1.251 3.918 0.436
C -0.917 0.957 1.935
C 0.576 -1.958 -0.039
C -0.650 0.073 0.724
C 0.338 0.038 -1.609
C 0.163 0.848 -0.322
H 1.060 -4.056 0.601
H 0.222 3.226 1.134
C 1.408 -3.481 -1.476
H 1.802 -4.342 -1.985
H -1.545 0.424 2.650
H 0.049 1.162 2.428
C 0.057 -1.216 1.151
H 1.100 0.508 -2.237
N -1.592 2.184 1.537
H -0.599 0.064 -2.176
H -0.635 -1.838 1.723
H -1.840 2.719 2.357
H 1.403 -2.135 -3.107
H -1.439 2.033 -1.119
N 1.211 -2.294 -2.137
C -0.484 2.198 -0.615
C 1.024 -3.305 -0.170
H 0.152 2.777 -1.289
C -0.743 2.981 0.661
C 0.706 -1.363 -1.267

## C[S@](=O)/C=C(/c1ccco1)C1CC1, C10H12O2S

Vibrational wavenumbers, cm⁻¹: 34, 63, 73, 94, 112, 143, 168, 229, 245, 274, 282, 356, 376, 408, 443, 596, 605, 681, 701, 723, 756, 774, 805, 824, 836, 847, 884, 887, 899, 938, 950, 951, 978, 1025, 1043, 1063, 1094, 1107, 1111, 1125, 1137, 1190, 1208, 1226, 1252, 1262, 1323, 1333, 1410, 1438, 1454, 1474, 1475, 1516, 1524, 1600, 1649, 3042, 3144, 3148, 3148, 3153, 3157, 3167, 3232, 3245, 3264, 3276, 3292
Zero-point energy: 521.8 kJ/mol
Entropy at 298.15 K (vibrations below 60 cm^-1 counted as 60): 476.6 J/(mol K)
Rotational constants (GHz): 1.163, 0.464, 0.356

25
C[S@](=O)/C=C(/c1ccco1)C1CC1 C10H12O2S
C -2.541 -1.106 2.255
C 2.554 0.390 -0.353
H 3.245 1.184 -0.588
C -1.700 -0.697 3.236
H 2.942 0.522 1.839
S 0.406 0.325 -2.631
O -2.010 -0.862 1.031
H -1.399 -0.690 -1.320
H -1.709 -0.115 -3.628
C 1.290 0.770 0.365
H 1.196 1.811 0.651
C -0.007 0.097 0.071
H 0.330 0.254 3.019
H -1.579 1.585 -3.061
H 2.501 -0.401 -1.087
C -0.473 -0.148 -1.167
H -0.739 1.064 -4.550
O 0.934 -0.915 -3.258
C -0.790 -0.284 1.234
H 2.177 -1.040 1.291
H -3.508 -1.573 2.261
C 2.372 0.002 1.084
C -0.555 -0.161 2.572
C -1.069 0.762 -3.559
H -1.870 -0.774 4.295